Calculated electron affinities of radicals (gas phase, 298.15 K, machine-learned potential, ±0.4 kcal/mol)

radical	anion	electron affinity (kcal/mol)
[O]CCC=CC[SiH3]	[O-]CCC=CC[SiH3]	48.4
[O]C=CCC(F)(F)F	[O-]C=CCC(F)(F)F	52.3
[O]CC=CCl	[O-]CC=CCl	52.9
[O]CC=CBr	[O-]CC=CBr	53.7
OB(O)CC=C[S]	OB(O)CC=C[S-]	59.5
[O]C=CC[N+](=O)[O-]	O=[N+]([O-])CC=C[O-]	60.0
[O]B(O)CC=CS	[O-]B(O)CC=CS	73.4
[O]B(O)CC=C[SiH3]	[O-]B(O)CC=C[SiH3]	75.4
[O]B(O)CC=CCCl	[O-]B(O)CC=CCCl	76.5